Fish of single atoms of S and Zn, Zn11S4, calculated

Start (Å):
Zn (6.40, 0.02, -0.03); S (4.48, 1.11, 0.06); S (2.43, 2.18, 0.02); Zn (0.35, 3.05, -0.06); Zn (-1.34, 1.93, 0.09); S (-3.14, 0.45, -0.11); Zn (-4.87, -0.93, 0.02); S (-6.41, -2.22, 0.05); Zn (-6.48, 0.04, 0.11); Zn (-6.45, 2.36, 0.05); Zn (-4.88, 1.10, 0.06); Zn (-1.44, -1.99, 0.06); Zn (0.31, -3.08, 0.05); Zn (2.37, -2.11, -0.03); Zn (4.30, -0.99, 0.14)

Relaxed: Zn11S4
Energy released: 331 kcal/mol, ±2%

Heated to 2200 K, 1.5 ps at each temperature: Zn7S4 and 4 Zn